**Tautomers, computed (gas phase, 298.15 K, ±0.4 kcal/mol)**

tautomer A: tautomer B | ΔH (A to B) (kcal/mol) | ΔG (A to B) (kcal/mol)
C=C(O)OOC(=O)CN: CC(=O)OOC(=O)CN | -25.0 | -26.1
CC(=O)OOC(O)C=N: CC(=O)OOC(=O)CN | -17.9 | -18.8